## Calculated electron affinities of radicals (gas phase, 298.15 K, ±2 kJ/mol)

radical: anion; electron affinity (kJ/mol)
[O]C(=O)CCC(C(=O)O)c1ccco1: O=C([O-])CCC(C(=O)O)c1ccco1; 350
O=C(O)[CH]CC(C(=O)O)c1ccco1: O=C(O)[CH-]CC(C(=O)O)c1ccco1; 195
O=C(O)CC[C](C(=O)O)c1ccco1: O=C(O)CC[C-](C(=O)O)c1ccco1; 188
[O]C(=O)C(CCC(=O)O)c1ccco1: O=C(O)CCC(C(=O)[O-])c1ccco1; 368